# Enthalpies of homolysis (calculated, isolated molecules, 298.15 K, from a machine-learned potential, ±0.5 kcal/mol)

## CC(CCS(C)(=O)=O)c1ccccc1

| bond | radicals formed | enthalpy of homolysis (kcal/mol) |
| --- | --- | --- |
| C-S | CC(CC[S](=O)=O)c1ccccc1 + methyl radical, [CH3] | 71.6 |
| C-S | [CH2]CC(C)c1ccccc1 + C[S](=O)=O | 73.5 |
| C-C | C[CH]c1ccccc1 + [CH2]CS(C)(=O)=O | 77.0 |
| C-C | methyl radical, [CH3] + CS(=O)(=O)CC[CH]c1ccccc1 | 77.6 |
| C-H | C[C](CCS(C)(=O)=O)c1ccccc1 + hydrogen atom, [H] | 88.0 |
| C-C | [CH2]C(C)c1ccccc1 + [CH2]S(C)(=O)=O | 94.3 |
| C-H | CC([CH]CS(C)(=O)=O)c1ccccc1 + hydrogen atom, [H] | 97.8 |
| C-H | CC(C[CH]S(C)(=O)=O)c1ccccc1 + hydrogen atom, [H] | 100.2 |
| C-H | [CH2]C(CCS(C)(=O)=O)c1ccccc1 + hydrogen atom, [H] | 101.7 |
| C-C | C[CH]CCS(C)(=O)=O + phenyl radical, [c]1ccccc1 | 102.8 |
| C-H | [CH2]S(=O)(=O)CCC(C)c1ccccc1 + hydrogen atom, [H] | 104.6 |
| C-H | CC(CCS(C)(=O)=O)c1[c]cccc1 + hydrogen atom, [H] | 111.7 |
| C-H | CC(CCS(C)(=O)=O)c1c[c]ccc1 + hydrogen atom, [H] | 112.4 |
| C-H | CC(CCS(C)(=O)=O)c1cc[c]cc1 + hydrogen atom, [H] | 112.8 |

## CC(CCS)C(C)(C)C

| bond | radicals formed | enthalpy of homolysis (kcal/mol) |
| --- | --- | --- |
| C-S | [CH2]CC(C)C(C)(C)C + sulfanyl radical, [SH] | 74.3 |
| C-C | C[CH]CCS + tert-butyl radical, C[C](C)C | 81.8 |
| C-C | [CH2]C(C)C(C)(C)C + [CH2]S | 82.0 |
| C-C | C[C](C)C(C)CCS + methyl radical, [CH3] | 84.2 |
| C-C | C[CH]C(C)(C)C + [CH2]CS | 84.7 |
| C-C | methyl radical, [CH3] + CC(C)(C)[CH]CCS | 85.8 |
| S-H | CC(CC[S])C(C)(C)C + hydrogen atom, [H] | 86.6 |
| C-H | CC(C[CH]S)C(C)(C)C + hydrogen atom, [H] | 93.2 |
| C-H | C[C](CCS)C(C)(C)C + hydrogen atom, [H] | 96.2 |
| C-H | CC([CH]CS)C(C)(C)C + hydrogen atom, [H] | 96.4 |
| C-H | [CH2]C(CCS)C(C)(C)C + hydrogen atom, [H] | 100.1 |
| C-H | [CH2]C(C)(C)C(C)CCS + hydrogen atom, [H] | 101.1 |

## CC(CCS)C(F)(F)F

| bond | radicals formed | enthalpy of homolysis (kcal/mol) |
| --- | --- | --- |
| C-S | [CH2]CC(C)C(F)(F)F + sulfanyl radical, [SH] | 74.1 |
| C-C | [CH2]C(C)C(F)(F)F + [CH2]S | 83.5 |
| S-H | CC(CC[S])C(F)(F)F + hydrogen atom, [H] | 86.7 |
| C-C | C[CH]C(F)(F)F + [CH2]CS | 88.7 |
| C-C | methyl radical, [CH3] + FC(F)(F)[CH]CCS | 90.9 |
| C-H | CC(C[CH]S)C(F)(F)F + hydrogen atom, [H] | 93.7 |
| C-H | CC([CH]CS)C(F)(F)F + hydrogen atom, [H] | 97.8 |
| C-H | C[C](CCS)C(F)(F)F + hydrogen atom, [H] | 98.8 |
| C-C | C[CH]CCS + F[C](F)F | 99.5 |
| C-H | [CH2]C(CCS)C(F)(F)F + hydrogen atom, [H] | 102.5 |
| C-F | CC(CCS)[C](F)F + fluorine atom, [F] | 127.2 |

## CC(CCS)C(N)=O

| bond | radicals formed | enthalpy of homolysis (kcal/mol) |
| --- | --- | --- |
| C-S | [CH2]CC(C)C(N)=O + sulfanyl radical, [SH] | 76.4 |
| C-C | C[CH]C(N)=O + [CH2]CS | 83.2 |
| C-C | methyl radical, [CH3] + NC(=O)[CH]CCS | 84.8 |
| C-C | [CH2]C(C)C(N)=O + [CH2]S | 85.6 |
| S-H | CC(CC[S])C(N)=O + hydrogen atom, [H] | 87.3 |
| C-C | C[CH]CCS + N[C]=O | 87.3 |
| C-H | C[C](CCS)C(N)=O + hydrogen atom, [H] | 92.5 |
| C-H | CC(C[CH]S)C(N)=O + hydrogen atom, [H] | 93.6 |
| C-H | CC([CH]CS)C(N)=O + hydrogen atom, [H] | 98.9 |
| C-N | CC([C]=O)CCS + amino radical, [NH2] | 99.9 |
| C-H | [CH2]C(CCS)C(N)=O + hydrogen atom, [H] | 102.2 |
| N-H | CC(CCS)C([NH])=O + hydrogen atom, [H] | 113.2 |